**Electron affinities of radicals (computed, gas phase, 298.15 K, from a machine-learned potential, ±0.02 eV)**

radical	anion	electron affinity (eV)
N#C[C]1CC(Br)CO1	N#C[C-]1CC(Br)CO1	1.464